Computed bond dissociation enthalpies (gas phase, 298.15 K, ±0.5 kcal/mol):

N#Cc1ncsn1

bond: radicals formed; bond dissociation enthalpy (kcal/mol)
- C-C: [C]#N + [c]1ncsn1; 128.5
- C-H: N#Cc1n[c]sn1 + hydrogen atom ([H]); 113.9

N#Cc1nn[nH]c1B(O)OB(O)O

- B-O: N#Cc1nn[nH]c1[B]OB(O)O + hydroxyl radical ([OH]); 154.5
- B-O: N#Cc1nn[nH]c1[B]O + [O]B(O)O; 153.8
- B-O: N#Cc1nn[nH]c1B(O)O[B]O + hydroxyl radical ([OH]); 152.7
- B-O: N#Cc1nn[nH]c1B([O])O + O[B]O; 150.0
- C-C: [C]#N + OB(O)OB(O)c1[c]nn[nH]1; 139.1
- C-B: N#Cc1[c][nH]nn1 + O[B]OB(O)O; 138.1
- O-H: N#Cc1nn[nH]c1B(O)OB([O])O + hydrogen atom ([H]); 122.6
- O-H: N#Cc1nn[nH]c1B([O])OB(O)O + hydrogen atom ([H]); 121.6
- N-H: N#CC1=C(B(O)OB(O)O)[N]N=N1 + hydrogen atom ([H]); 120.0